# Reaction energies, computed (isolated molecules, 298.15 K, ±3 kJ/mol)

reaction: type, reaction enthalpy (kJ/mol)
- C=CC(O)C(=O)OCC + Br ⇌ CCOC(=O)C(O)CCBr: addition of hydrogen bromide to the C=C bond, -77.5
- C=CC(O)C(=O)OCC + Br ⇌ CCOC(=O)C(O)C(C)Br: addition of hydrogen bromide to the C=C bond, -79.4
- C=CC(O)C(=O)OCC + O ⇌ C=CC(O)C(=O)O + CCO: hydrolysis of the C(=O)-O bond, 22.6
- C=CC(O)C(=O)OCC + Cl ⇌ CCOC(=O)C(O)CCCl: addition of hydrogen chloride to the C=C bond, -68.3
- C=CC(O)C(=O)OCC + C ⇌ C=C + CCOC(=O)C(C)O: exchange of groups with methane, 15.8
- C=CC(O)C(=O)OCC + O ⇌ CCOC(=O)C(O)C(C)O: addition of water to the C=C bond, -59.1
- C=CC(O)C(=O)OCC + O ⇌ CCOC(=O)C(O)CCO: addition of water to the C=C bond, -45.2
- C=CC(O)C(=O)OCC + Cl ⇌ CCOC(=O)C(O)C(C)Cl: addition of hydrogen chloride to the C=C bond, -76.7
- C=CC(O)C(=O)OCC(F)(F)F + ClCl ⇌ C=CC(O)(Cl)C(=O)OCC(F)(F)F + Cl: chlorination of a saturated carbon, -127.0
- C=CC(O)C(=O)OCC(F)(F)F + BrBr ⇌ O=C(OCC(F)(F)F)C(O)C(Br)CBr: addition of bromine to the C=C bond, -125.0
- C=CC(O)C(=O)OCC(F)(F)F + Br ⇌ O=C(OCC(F)(F)F)C(O)CCBr: addition of hydrogen bromide to the C=C bond, -77.5
- C=CC(O)C(=O)OCC(F)(F)F + C ⇌ C=CC(O)C(=O)OC + CC(F)(F)F: exchange of groups with methane, -8.6
- C=CC(O)C(=O)OCC(F)(F)F + C ⇌ C=CC(C)O + O=COCC(F)(F)F: exchange of groups with methane, 33.2
- C=CC(O)C(=O)OCC(F)(F)F ⇌ C=CC(=O)C(=O)OCC(F)(F)F + [H][H]: loss of hydrogen from the alcohol, 87.4
- C=CC(O)C(=O)OCC(F)(F)F + ClCl ⇌ C=CC(O)C(=O)OC(Cl)C(F)(F)F + Cl: chlorination of a saturated carbon, -105.1
- C=CC(O)C(=O)OCC(F)(F)F + O ⇌ O=C(OCC(F)(F)F)C(O)CCO: addition of water to the C=C bond, -48.5
- C=CC(O)C(=O)OCC(N)=O + [H][H] ⇌ CCC(O)C(=O)OCC(N)=O: hydrogenation of the C=C bond, -134.6
- C=CC(O)C(=O)OCC(N)=O + Cl ⇌ NC(=O)COC(=O)C(O)CCCl: addition of hydrogen chloride to the C=C bond, -67.9
- C=CC(O)C(=O)OCC(N)=O + C=CC=C ⇌ NC(=O)COC(=O)C(O)C1CC=CCC1: Diels-Alder reaction with 1,3-butadiene, -171.4
- C=CC(O)C(=O)OCC(N)=O + O ⇌ C=CC(O)C(=O)OCC(=O)O + N: hydrolysis of the C(=O)-N bond, 8.1
- C=CC(O)C(=O)OCC(N)=O ⇌ C=CC(=O)C(=O)OCC(N)=O + [H][H]: loss of hydrogen from the alcohol, 79.1
- C=CC(O)C(=O)OCC(N)=O + C ⇌ C=C + CC(O)C(=O)OCC(N)=O: exchange of groups with methane, 14.5
- C=CC(O)C(=O)OCC(N)=O + C ⇌ C=CC + NC(=O)COC(=O)CO: exchange of groups with methane, 18.6
- C=CC(O)C(=O)OCC(N)=O + Cl ⇌ CC(Cl)C(O)C(=O)OCC(N)=O: addition of hydrogen chloride to the C=C bond, -75.4
- C=CC(O)C(=O)OCCN + O ⇌ NCCOC(=O)C(O)CCO: addition of water to the C=C bond, -40.4
- C=CC(O)C(=O)OCCN + Cl ⇌ NCCOC(=O)C(O)CCCl: addition of hydrogen chloride to the C=C bond, -66.5
- C=CC(O)C(=O)OCCN + O ⇌ C=CC(O)C(=O)O + NCCO: hydrolysis of the C(=O)-O bond, 13.5
- C=CC(O)C(=O)OCCN + C ⇌ C=CC(O)C(=O)OC + CCN: exchange of groups with methane, 24.1
- C=CC(O)C(=O)OCCN + C=CC=C ⇌ NCCOC(=O)C(O)C1CC=CCC1: Diels-Alder reaction with 1,3-butadiene, -172.4
- C=CC(O)C(=O)OCCN + BrBr ⇌ NCCOC(=O)C(O)C(Br)CBr: addition of bromine to the C=C bond, -121.4
- C=CC(O)C(=O)OCCN + C ⇌ C=C + CC(O)C(=O)OCCN: exchange of groups with methane, 16.2
- C=CC(O)C(=O)OCCN + Br ⇌ NCCOC(=O)C(O)CCBr: addition of hydrogen bromide to the C=C bond, -75.0
- C=CC(O)C(=O)OCCO ⇌ C=CC(O)C(=O)OCC=O + [H][H]: loss of hydrogen from the alcohol, 84.1
- C=CC(O)C(=O)OCCO ⇌ C=COC(=O)C(O)C=C + O: loss of water, 37.9
- C=CC(O)C(=O)OCCO + [H][H] ⇌ CCC(O)C(=O)OCCO: hydrogenation of the C=C bond, -134.1
- C=CC(O)C(=O)OCCO + O ⇌ CC(O)C(O)C(=O)OCCO: addition of water to the C=C bond, -60.8
- C=CC(O)C(=O)OCCO + C ⇌ C=CC(C)O + O=COCCO: exchange of groups with methane, 33.5
- C=CC(O)C(=O)OCCO + C ⇌ C=C + CC(O)C(=O)OCCO: exchange of groups with methane, 14.9
- C=CC(O)C(=O)OCCO + Br ⇌ CC(Br)C(O)C(=O)OCCO: addition of hydrogen bromide to the C=C bond, -82.0
- C=CC(O)C(=O)OCCO + BrBr ⇌ O=C(OCCO)C(O)C(Br)CBr: addition of bromine to the C=C bond, -123.2
- C=CC(O)C(=O)OCF + Br ⇌ O=C(OCF)C(O)CCBr: addition of hydrogen bromide to the C=C bond, -78.1
- C=CC(O)C(=O)OCF + [H][H] ⇌ CCC(O)C(=O)OCF: hydrogenation of the C=C bond, -134.6
- C=CC(O)C(=O)OCF + BrBr ⇌ O=C(OCF)C(O)C(Br)CBr: addition of bromine to the C=C bond, -118.3
- C=CC(O)C(=O)OCF + ClCl ⇌ C=CC(O)(Cl)C(=O)OCF + Cl: chlorination of a saturated carbon, -127.4
- C=CC(O)C(=O)OCF + O ⇌ O=C(OCF)C(O)CCO: addition of water to the C=C bond, -46.3
- C=CC(O)C(=O)OCF + ClCl ⇌ C=CC(O)C(=O)OC(F)Cl + Cl: chlorination of a saturated carbon, -117.3
- C=CC(O)C(=O)OCF + C ⇌ C=C + CC(O)C(=O)OCF: exchange of groups with methane, 14.6
- C=CC(O)C(=O)OCF + C ⇌ C=CC + O=C(CO)OCF: exchange of groups with methane, 18.8
- C=CC(O)C(=O)OCN + Br ⇌ NCOC(=O)C(O)CCBr: addition of hydrogen bromide to the C=C bond, -69.4
- C=CC(O)C(=O)OCN + O ⇌ CC(O)C(O)C(=O)OCN: addition of water to the C=C bond, -58.3
- C=CC(O)C(=O)OCN + O ⇌ NCOC(=O)C(O)CCO: addition of water to the C=C bond, -36.8
- C=CC(O)C(=O)OCN + C ⇌ C=CC(C)O + NCOC=O: exchange of groups with methane, 40.6
- C=CC(O)C(=O)OCN + C ⇌ C=CC + NCOC(=O)CO: exchange of groups with methane, 25.2
- C=CC(O)C(=O)OCN + O ⇌ C=CC(O)C(=O)O + NCO: hydrolysis of the C(=O)-O bond, 24.6
- C=CC(O)C(=O)OCN ⇌ C=CC(=O)C(=O)OCN + [H][H]: loss of hydrogen from the alcohol, 90.5
- C=CC(O)C(=O)OCN + [H][H] ⇌ CCC(O)C(=O)OCN: hydrogenation of the C=C bond, -132.9
- C=CC(O)C(=O)OCOC(C)=O + ClCl ⇌ C=CC(O)C(=O)OCOC(=O)CCl + Cl: chlorination of a saturated carbon, -96.5
- C=CC(O)C(=O)OCOC(C)=O + O ⇌ CC(=O)OCOC(=O)C(O)C(C)O: addition of water to the C=C bond, -62.9
- C=CC(O)C(=O)OCOC(C)=O + Br ⇌ CC(=O)OCOC(=O)C(O)CCBr: addition of hydrogen bromide to the C=C bond, -80.0
- C=CC(O)C(=O)OCOC(C)=O + Cl ⇌ CC(=O)OCOC(=O)C(O)C(C)Cl: addition of hydrogen chloride to the C=C bond, -83.8
- C=CC(O)C(=O)OCOC(C)=O + O ⇌ CC(=O)OCOC(=O)C(O)CCO: addition of water to the C=C bond, -45.3
- C=CC(O)C(=O)OCOC(C)=O + Cl ⇌ CC(=O)OCOC(=O)C(O)CCCl: addition of hydrogen chloride to the C=C bond, -67.0
- C=CC(O)C(=O)OCOC(C)=O + C ⇌ C=CC + CC(=O)OCOC(=O)CO: exchange of groups with methane, 16.5
- C=CC(O)C(=O)OCOC(C)=O ⇌ C=CC(=O)C(=O)OCOC(C)=O + [H][H]: loss of hydrogen from the alcohol, 85.5